**Conformers (calculated, gas phase, atoms numbered as in the SMILES, hydrogens last, ±0.4 kJ/mol)**

O=C(Oc1ccccc1)C(=O)C(F)F:

conformer: shape | relative energy (kJ/mol)
- 1: O1-C2-O3-C4 0°; C2-O3-C4-C5 120°; O1-C2-C10-O11 -152°; C2-C10-C12-F13 -178° | 0.0
- 2: O1-C2-O3-C4 0°; C2-O3-C4-C5 96°; O1-C2-C10-O11 150°; C2-C10-C12-F13 -63° | 0.4
- 3: O1-C2-O3-C4 -2°; C2-O3-C4-C5 -109°; O1-C2-C10-O11 -27°; C2-C10-C12-F13 -55° | 4.9
- 4: O1-C2-O3-C4 -2°; C2-O3-C4-C5 96°; O1-C2-C10-O11 -35°; C2-C10-C12-F13 -170° | 5.1

O=C(Oc1ccccc1)C(=O)C1CC1:

- 1: O1-C2-O3-C4 -1°; C2-O3-C4-C5 -125°; O1-C2-C10-O11 180°; C2-C10-C12-C13 144° | 0.0
- 2: O1-C2-O3-C4 1°; C2-O3-C4-C5 -55°; O1-C2-C10-O11 -178°; C2-C10-C12-C13 146° | 0.0
- 3: O1-C2-O3-C4 -1°; C2-O3-C4-C5 -77°; O1-C2-C10-O11 174°; C2-C10-C12-C13 145° | 0.2
- 4: O1-C2-O3-C4 0°; C2-O3-C4-C5 -90°; O1-C2-C10-O11 179°; C2-C10-C12-C13 146° | 0.3
- 5: O1-C2-O3-C4 0°; C2-O3-C4-C5 -177°; O1-C2-C10-O11 178°; C2-C10-C12-C13 -148° | 3.4

O=C(Oc1ccccc1)C(=O)c1ccccc1:

- 1: O1-C2-O3-C4 -1°; C2-O3-C4-C5 -63°; O1-C2-C10-O11 122°; C2-C10-C12-C13 -1° | 0.0
- 2: O1-C2-O3-C4 -1°; C2-O3-C4-C5 79°; O1-C2-C10-O11 123°; C2-C10-C12-C13 180° | 0.8
- 3: O1-C2-O3-C4 4°; C2-O3-C4-C5 -63°; O1-C2-C10-O11 -120°; C2-C10-C12-C13 -179° | 1.3
- 4: O1-C2-O3-C4 -177°; C2-O3-C4-C5 -87°; O1-C2-C10-O11 -94°; C2-C10-C12-C13 174° | 9.9

O=C(S)C(=O)Br:

- 1: O1-C2-S3-H7 -180°; O1-C2-C4-O5 -180° | 0.0
- 2: O1-C2-S3-H7 0°; O1-C2-C4-O5 179° | 0.7

O=C(S)C(=O)C(F)F:

- 1: O1-C2-S3-H9 -178°; O1-C2-C4-O5 170°; C2-C4-C6-F7 -72° | 0.0
- 2: O1-C2-S3-H9 -2°; O1-C2-C4-O5 -169°; C2-C4-C6-F7 -173° | 2.8
- 3: O1-C2-S3-H9 180°; O1-C2-C4-O5 180°; C2-C4-C6-F7 59° | 4.7
- 4: O1-C2-S3-H9 0°; O1-C2-C4-O5 -180°; C2-C4-C6-F7 60° | 5.5

O=C(S)C(=O)CCl:

- 1: O1-C2-S3-H8 -180°; O1-C2-C4-O5 180°; C2-C4-C6-Cl7 -179° | 0.0
- 2: O1-C2-S3-H8 176°; O1-C2-C4-O5 -166°; C2-C4-C6-Cl7 76° | 2.4
- 3: O1-C2-S3-H8 0°; O1-C2-C4-O5 179°; C2-C4-C6-Cl7 -179° | 3.1
- 4: O1-C2-S3-H8 3°; O1-C2-C4-O5 166°; C2-C4-C6-Cl7 -74° | 4.7